Calculated reaction energies (gas phase, 298.15 K, machine-learned potential, ±3 kJ/mol)

reaction	heat of reaction (kJ/mol)
O=Cc1ccc(Cc2ccccc2)o1 + CN (methylamine) → CN=Cc1ccc(Cc2ccccc2)o1 + O (water)	-21
O=Cc1ccc(Cc2ccccc2)o1 + O[N+](=O)[O-] (nitric acid) → O=Cc1ccc(Cc2cccc([N+](=O)[O-])c2)o1 + O (water)	-124
O=Cc1ccc(OP(=O)(O)O)o1 + [H][H] (hydrogen) → O=P(O)(O)Oc1ccc(CO)o1	-62
O=Cc1ccc(OP(=O)(O)O)o1 + O (water) → O=P(O)(O)Oc1ccc(C(O)O)o1	-7
O=Cc1ccc(P(=O)(O)O)o1 + [H][H] (hydrogen) → O=P(O)(O)c1ccc(CO)o1	-69
O=Cc1ccc(P(=O)(O)O)o1 + CN (methylamine) → CN=Cc1ccc(P(=O)(O)O)o1 + O (water)	-28
O=Cc1ccco1 (2-formylfuran) + ClCl (chlorine) → O=Cc1occc1Cl + Cl (hydrogen chloride)	-104
O=Cc1ccco1 (2-formylfuran) + ClCl (chlorine) → O=Cc1ccc(Cl)o1 + Cl (hydrogen chloride)	-110
O=NOc1ccc(Br)o1 + O[N+](=O)[O-] (nitric acid) → O=NOc1oc(Br)cc1[N+](=O)[O-] + O (water)	-110
O=NOc1ccc(Br)o1 + ClCl (chlorine) → O=NOc1cc(Cl)c(Br)o1 + Cl (hydrogen chloride)	-107
O=NOc1ccc(C2CC2)o1 + [H][H] (hydrogen) → CCCc1ccc(ON=O)o1	-151
O=NOc1ccc(C2CC2)o1 + ClCl (chlorine) → O=NOc1ccc(C2CC2Cl)o1 + Cl (hydrogen chloride)	-112
O=P(O)(O)Oc1ccc(CO)o1 + O (water) → O=P(O)(O)O (phosphoric acid) + OCc1ccc(O)o1	-9
O=P(O)(O)Oc1ccc(CO)o1 + C (methane) → CO (methanol) + Cc1ccc(OP(=O)(O)O)o1	15
O=[N+]([O-])Nc1ccc(-c2ccccc2)o1 + O[N+](=O)[O-] (nitric acid) → O=[N+]([O-])Nc1cc([N+](=O)[O-])c(-c2ccccc2)o1 + O (water)	-97
O=[N+]([O-])Nc1ccc(-c2ccccc2)o1 + O[N+](=O)[O-] (nitric acid) → O=[N+]([O-])Nc1ccc(-c2ccc([N+](=O)[O-])cc2)o1 + O (water)	-118
O=[N+]([O-])Nc1ccc([N+](=O)[O-])o1 + ClCl (chlorine) → O=[N+]([O-])Nc1oc([N+](=O)[O-])cc1Cl + Cl (hydrogen chloride)	-105
O=[N+]([O-])Nc1ccc([N+](=O)[O-])o1 + O[N+](=O)[O-] (nitric acid) → O=[N+]([O-])Nc1oc([N+](=O)[O-])cc1[N+](=O)[O-] + O (water)	-97
O=[N+]([O-])Nc1ccco1 (2-nitroaminofuran) + ClCl (chlorine) → O=[N+]([O-])Nc1occc1Cl + Cl (hydrogen chloride)	-106
O=[N+]([O-])Nc1ccco1 (2-nitroaminofuran) + ClCl (chlorine) → O=[N+]([O-])Nc1cc(Cl)co1 + Cl (hydrogen chloride)	-105
O=[N+]([O-])c1ccc(-c2ccc(C(F)(F)F)o2)cc1 + 3 [H][H] (hydrogen) → Nc1ccc(-c2ccc(C(F)(F)F)o2)cc1 + 2 O (water)	-463
O=[N+]([O-])c1ccc(-c2ccc(C(F)(F)F)o2)cc1 + O[N+](=O)[O-] (nitric acid) → O=[N+]([O-])c1ccc(-c2oc(C(F)(F)F)cc2[N+](=O)[O-])cc1 + O (water)	-91
O=[N+]([O-])c1ccc(-c2ccc(O)o2)cc1 + ClCl (chlorine) → O=[N+]([O-])c1ccc(-c2ccc(O)o2)cc1Cl + Cl (hydrogen chloride)	-92
O=[N+]([O-])c1ccc(-c2ccc(O)o2)cc1 + ClCl (chlorine) → O=[N+]([O-])c1ccc(-c2oc(O)cc2Cl)cc1 + Cl (hydrogen chloride)	-108